# Bond dissociation enthalpies (calculated, gas phase, 298.15 K, ±0.02 eV)

## COCC(N)C(=O)NCP(C)C

bond: radicals formed, bond dissociation enthalpy (eV)
C-P: [CH2]NC(=O)C(N)COC + C[P]C, 2.894
C-P: COCC(N)C(=O)NC[P]C + [CH3], 3.260
C-C: [CH2]OC + CP(C)CNC(=O)[CH]N, 3.377
C-C: COC[CH]N + CP(C)CN[C]=O, 3.661
C-O: [CH3] + CP(C)CNC(=O)C(N)C[O], 3.667
C-N: COC[CH]C(=O)NCP(C)C + [NH2], 3.726
C-H: COC[C](N)C(=O)NCP(C)C + [H], 3.734
C-O: C[O] + [CH2]C(N)C(=O)NCP(C)C, 3.817
C-H: COCC(N)C(=O)N[CH]P(C)C + [H], 3.976
C-N: COCC(N)C([NH])=O + [CH2]P(C)C, 4.060
C-H: CO[CH]C(N)C(=O)NCP(C)C + [H], 4.190
C-H: [CH2]OCC(N)C(=O)NCP(C)C + [H], 4.207
C-H: [CH2]P(C)CNC(=O)C(N)COC + [H], 4.211
C-N: COCC(N)[C]=O + CP(C)C[NH], 4.263
N-H: COCC([NH])C(=O)NCP(C)C + [H], 4.386
N-H: COCC(N)C(=O)[N]CP(C)C + [H], 4.604

## COCC(N)C(=O)NCc1ccc(Cl)cc1

C-C: [CH2]OC + N[CH]C(=O)NCc1ccc(Cl)cc1, 3.298
C-H: COCC(N)C(=O)N[CH]c1ccc(Cl)cc1 + [H], 3.531
C-H: COC[C](N)C(=O)NCc1ccc(Cl)cc1 + [H], 3.571
C-C: COC[CH]N + O=[C]NCc1ccc(Cl)cc1, 3.636
C-O: [CH3] + NC(C[O])C(=O)NCc1ccc(Cl)cc1, 3.648
C-N: COCC(N)C([NH])=O + [CH2]c1ccc(Cl)cc1, 3.717
C-N: COC[CH]C(=O)NCc1ccc(Cl)cc1 + [NH2], 3.730
C-O: C[O] + [CH2]C(N)C(=O)NCc1ccc(Cl)cc1, 3.794
C-H: CO[CH]C(N)C(=O)NCc1ccc(Cl)cc1 + [H], 4.151
C-H: [CH2]OCC(N)C(=O)NCc1ccc(Cl)cc1 + [H], 4.165
C-C: [CH2]NC(=O)C(N)COC + Clc1cc[c]cc1, 4.186
C-Cl: COCC(N)C(=O)NCc1cc[c]cc1 + [Cl], 4.210
C-N: COCC(N)[C]=O + [NH]Cc1ccc(Cl)cc1, 4.303
N-H: COCC([NH])C(=O)NCc1ccc(Cl)cc1 + [H], 4.359
N-H: COCC(N)C(=O)[N]Cc1ccc(Cl)cc1 + [H], 4.851
C-H: COCC(N)C(=O)NCc1[c]cc(Cl)cc1 + [H], 4.886
C-H: COCC(N)C(=O)NCc1c[c]c(Cl)cc1 + [H], 4.954

## COCNC(=O)C(N)C#N

C-C: COCN[C]=O + N#C[CH]N, 3.016
C-H: COCNC(=O)[C](N)C#N + [H], 3.177
C-N: COCNC(=O)[CH]C#N + [NH2], 3.267
C-O: C[O] + [CH2]NC(=O)C(N)C#N, 3.570
C-O: [CH3] + N#CC(N)C(=O)NC[O], 3.676
C-H: CO[CH]NC(=O)C(N)C#N + [H], 4.096
C-H: [CH2]OCNC(=O)C(N)C#N + [H], 4.203
C-N: [CH2]OC + N#CC(N)C([NH])=O, 4.284
C-N: COC[NH] + N#CC(N)[C]=O, 4.365
N-H: COCNC(=O)C([NH])C#N + [H], 4.417
C-C: COCNC(=O)[CH]N + [C]#N, 4.555
N-H: COC[N]C(=O)C(N)C#N + [H], 4.841

## COCNC(=O)C(N)C(=O)O

C-C: COCN[C]=O + N[CH]C(=O)O, 3.127
C-H: COCNC(=O)[C](N)C(=O)O + [H], 3.431
C-O: C[O] + [CH2]NC(=O)C(N)C(=O)O, 3.563
C-N: COCNC(=O)[CH]C(=O)O + [NH2], 3.616
C-C: COCNC(=O)[CH]N + O=[C]O, 3.682
C-O: [CH3] + NC(C(=O)O)C(=O)NC[O], 3.686
C-H: CO[CH]NC(=O)C(N)C(=O)O + [H], 4.084
C-H: [CH2]OCNC(=O)C(N)C(=O)O + [H], 4.218
C-N: [CH2]OC + [NH]C(=O)C(N)C(=O)O, 4.308
N-H: COCNC(=O)C([NH])C(=O)O + [H], 4.407
C-N: COC[NH] + NC([C]=O)C(=O)O, 4.524
N-H: COC[N]C(=O)C(N)C(=O)O + [H], 4.855
C-O: COCNC(=O)C(N)[C]=O + [OH], 4.952
O-H: COCNC(=O)C(N)C([O])=O + [H], 4.954